Tautomeric equilibria (calculated, isolated molecules, 298.15 K, ±0.014 eV)

| tautomer A | tautomer B | ΔH (A to B) (eV) | ΔG (A to B) (eV) | B at equilibrium (%) |
| --- | --- | --- | --- | --- |
| O=C(O)N=C(O)O | O=C(O)NC(=O)O | -0.525 | -0.541 | >99 |
| OC(O)=NC1CC1 | O=C(O)NC1CC1 | -0.800 | -0.807 | >99 |